# Bond dissociation enthalpy by substituent, computed (isolated molecules, 298.15 K, ±2 kJ/mol)

| substituent | molecule | product | bond dissociation enthalpy (kJ/mol) |
| --- | --- | --- | --- |
| 4-pyridyl | O=C1CC(c2ccncc2)C(=O)O1 | O=C1[CH]C(c2ccncc2)C(=O)O1 + [H] | 397 |
| mercapto | O=C1CC(S)C(=O)O1 | O=C1[CH]C(S)C(=O)O1 + [H] | 398 |
| propargyl | C#CCC1CC(=O)OC1=O | C#CCC1[CH]C(=O)OC1=O + [H] | 400 |
| cyanomethyl | N#CCC1CC(=O)OC1=O | N#CCC1[CH]C(=O)OC1=O + [H] | 400 |
| 2-furyl | O=C1CC(c2ccco2)C(=O)O1 | O=C1[CH]C(c2ccco2)C(=O)O1 + [H] | 401 |
| propynyl | CC#CC1CC(=O)OC1=O | CC#CC1[CH]C(=O)OC1=O + [H] | 402 |
| nitro | O=C1CC([N+](=O)[O-])C(=O)O1 | O=C1[CH]C([N+](=O)[O-])C(=O)O1 + [H] | 407 |
| hydroxy | O=C1CC(O)C(=O)O1 | O=C1[CH]C(O)C(=O)O1 + [H] | 408 |